Bond dissociation enthalpies, computed (gas phase, 298.15 K, machine-learned potential, ±0.02 eV)

C=CCC(C)OC(=O)C[N+](=O)[O-]

bond	radicals formed	bond dissociation enthalpy (eV)
C-N	[CH2]C(=O)OC(C)CC=C + O=[N+][O-]	2.305
C-C	allyl radical ([CH2]C=C) + C[CH]OC(=O)C[N+](=O)[O-]	3.305
C-H	C=C[CH]C(C)OC(=O)C[N+](=O)[O-] + hydrogen atom ([H])	3.818
C-C	C=CCC(C)O[C]=O + [CH2][N+](=O)[O-]	3.854
C-C	C=CC[CH]OC(=O)C[N+](=O)[O-] + methyl radical ([CH3])	4.008
C-O	C=CC[CH]C + [O]C(=O)C[N+](=O)[O-]	4.162
C-H	C=CCC(C)OC(=O)[CH][N+](=O)[O-] + hydrogen atom ([H])	4.307
C-H	C=CC[C](C)OC(=O)C[N+](=O)[O-] + hydrogen atom ([H])	4.375
C-C	vinyl radical ([CH]=C) + [CH2]C(C)OC(=O)C[N+](=O)[O-]	4.427
C-O	C=CCC(C)[O] + O=[C]C[N+](=O)[O-]	4.460
C-H	[CH2]C(CC=C)OC(=O)C[N+](=O)[O-] + hydrogen atom ([H])	4.488
C-H	C=[C]CC(C)OC(=O)C[N+](=O)[O-] + hydrogen atom ([H])	4.712
C-H	[CH]=CCC(C)OC(=O)C[N+](=O)[O-] + hydrogen atom ([H])	4.842

CC(O)=Cc1ccccc1

bond	radicals formed	bond dissociation enthalpy (eV)
O-H	CC([O])=Cc1ccccc1 + hydrogen atom ([H])	3.328
C-H	[CH2]C(O)=Cc1ccccc1 + hydrogen atom ([H])	3.732
C-C	methyl radical ([CH3]) + O[C]=Cc1ccccc1	4.487
C-H	CC(O)=[C]c1ccccc1 + hydrogen atom ([H])	4.611
C-O	C[C]=Cc1ccccc1 + hydroxyl radical ([OH])	4.739
C-H	CC(O)=Cc1c[c]ccc1 + hydrogen atom ([H])	4.874
C-H	CC(O)=Cc1[c]cccc1 + hydrogen atom ([H])	4.897
C-H	CC(O)=Cc1cc[c]cc1 + hydrogen atom ([H])	4.900
C-C	[CH]=C(C)O + phenyl radical ([c]1ccccc1)	5.127

CP(C)c1nncs1

bond	radicals formed	bond dissociation enthalpy (eV)
C-P	methyl radical ([CH3]) + C[P]c1nncs1	3.074
C-P	C[P]C + [c]1nncs1	3.872
C-H	[CH2]P(C)c1nncs1 + hydrogen atom ([H])	4.270
C-H	CP(C)c1nn[c]s1 + hydrogen atom ([H])	4.924

O=P(O)(O)OC=CCF

bond	radicals formed	bond dissociation enthalpy (eV)
C-H	O=P(O)(O)OC=C[CH]F + hydrogen atom ([H])	3.682
O-P	O=[P](O)O + [O]C=CCF	3.790
C-F	[CH2]C=COP(=O)(O)O + fluorine atom ([F])	4.210
C-O	[O]P(=O)(O)O + [CH]=CCF	4.542
C-C	[CH]=COP(=O)(O)O + [CH2]F	4.556
C-H	O=P(O)(O)O[C]=CCF + hydrogen atom ([H])	4.860
C-H	O=P(O)(O)OC=[C]CF + hydrogen atom ([H])	4.917
O-H	[O]P(=O)(O)OC=CCF + hydrogen atom ([H])	5.012
O-P	O=[P](O)OC=CCF + hydroxyl radical ([OH])	5.348

O=CCC=Cc1ccc(F)cc1

bond	radicals formed	bond dissociation enthalpy (eV)
C-C	formyl radical ([CH]=O) + [CH2]C=Cc1ccc(F)cc1	2.777
C-H	O=C[CH]C=Cc1ccc(F)cc1 + hydrogen atom ([H])	3.286
C-H	O=[C]CC=Cc1ccc(F)cc1 + hydrogen atom ([H])	3.862
C-C	[CH2]C=O + [CH]=Cc1ccc(F)cc1	4.056
C-H	O=CCC=[C]c1ccc(F)cc1 + hydrogen atom ([H])	4.545
C-H	O=CC[C]=Cc1ccc(F)cc1 + hydrogen atom ([H])	4.727
C-H	O=CCC=Cc1[c]cc(F)cc1 + hydrogen atom ([H])	4.886
C-H	O=CCC=Cc1c[c]c(F)cc1 + hydrogen atom ([H])	4.990
C-C	[CH]=CCC=O + Fc1cc[c]cc1	5.089
C-F	O=CCC=Cc1cc[c]cc1 + fluorine atom ([F])	5.493

CC(C=O)C(F)(F)F

bond	radicals formed	bond dissociation enthalpy (eV)
C-C	C[CH]C(F)(F)F + formyl radical ([CH]=O)	3.515
C-C	methyl radical ([CH3]) + O=C[CH]C(F)(F)F	3.766
C-C	C[CH]C=O + F[C](F)F	3.793
C-H	CC([C]=O)C(F)(F)F + hydrogen atom ([H])	3.909
C-H	C[C](C=O)C(F)(F)F + hydrogen atom ([H])	3.966
C-H	[CH2]C(C=O)C(F)(F)F + hydrogen atom ([H])	4.464
C-F	CC(C=O)[C](F)F + fluorine atom ([F])	5.503

CN(C=CS(C)(=O)=O)CS(C)(=O)=O

bond	radicals formed	bond dissociation enthalpy (eV)
C-S	[CH2]N(C)C=CS(C)(=O)=O + C[S](=O)=O	2.732
C-S	CN(C=CS(C)(=O)=O)C[S](=O)=O + methyl radical ([CH3])	2.975
C-S	CN(C=C[S](=O)=O)CS(C)(=O)=O + methyl radical ([CH3])	3.119
C-N	C[N]C=CS(C)(=O)=O + [CH2]S(C)(=O)=O	3.419
C-N	methyl radical ([CH3]) + CS(=O)(=O)C=C[N]CS(C)(=O)=O	3.422
C-S	[CH]=CN(C)CS(C)(=O)=O + C[S](=O)=O	3.786
C-H	[CH2]N(C=CS(C)(=O)=O)CS(C)(=O)=O + hydrogen atom ([H])	4.103
C-H	CN([CH]S(C)(=O)=O)C=CS(C)(=O)=O + hydrogen atom ([H])	4.149
C-N	C[N]CS(C)(=O)=O + [CH]=CS(C)(=O)=O	4.401
C-H	[CH2]S(=O)(=O)C=CN(C)CS(C)(=O)=O + hydrogen atom ([H])	4.485
C-H	[CH2]S(=O)(=O)CN(C)C=CS(C)(=O)=O + hydrogen atom ([H])	4.546
C-H	CN([C]=CS(C)(=O)=O)CS(C)(=O)=O + hydrogen atom ([H])	4.642
C-H	CN(C=[C]S(C)(=O)=O)CS(C)(=O)=O + hydrogen atom ([H])	4.946

C=Cc1cnncc1S(=O)(=O)c1cc2ncncc2c(C=C)n1

bond	radicals formed	bond dissociation enthalpy (eV)
C-S	C=Cc1cnncc1[S](=O)=O + C=Cc1n[c]cc2ncncc12	3.376
C-S	C=Cc1[c]cnnc1 + C=Cc1nc([S](=O)=O)cc2ncncc12	3.400
C-H	C=[C]c1cnncc1S(=O)(=O)c1cc2ncncc2c(C=C)n1 + hydrogen atom ([H])	4.422
C-H	C=[C]c1nc(S(=O)(=O)c2cnncc2C=C)cc2ncncc12 + hydrogen atom ([H])	4.477
C-H	C=Cc1cnncc1S(=O)(=O)c1cc2ncn[c]c2c(C=C)n1 + hydrogen atom ([H])	4.530
C-H	C=Cc1[c]nncc1S(=O)(=O)c1cc2ncncc2c(C=C)n1 + hydrogen atom ([H])	4.667
C-H	C=Cc1cnncc1S(=O)(=O)c1cc2n[c]ncc2c(C=C)n1 + hydrogen atom ([H])	4.745
C-H	C=Cc1cnn[c]c1S(=O)(=O)c1cc2ncncc2c(C=C)n1 + hydrogen atom ([H])	4.830
C-H	[CH]=Cc1cnncc1S(=O)(=O)c1cc2ncncc2c(C=C)n1 + hydrogen atom ([H])	4.878
C-C	C=Cc1cnncc1S(=O)(=O)c1cc2ncncc2[c]n1 + vinyl radical ([CH]=C)	4.895
C-H	[CH]=Cc1nc(S(=O)(=O)c2cnncc2C=C)cc2ncncc12 + hydrogen atom ([H])	4.900
C-C	vinyl radical ([CH]=C) + C=Cc1nc(S(=O)(=O)c2[c]cnnc2)cc2ncncc12	5.052
C-H	C=Cc1cnncc1S(=O)(=O)c1[c]c2ncncc2c(C=C)n1 + hydrogen atom ([H])	5.128